**Acidities of C1CNCCCSC1, calculated (isolated molecules, 298.15 K, ±0.5 kcal/mol)**

ion formed: atom, deprotonation enthalpy (kcal/mol)
- C1C[N-]CCCSC1: N, 385.6